Interaction energies, calculated (gas phase, molecules kept rigid in the shapes that they have in contact, zero with the same shapes far apart, ±0.1 kcal/mol)

COCC#[N+][O-] and C#C, N···C

distance (Å): interaction energy (kcal/mol)
2.74: -1.7
2.94: -3.6
3.14: -4.1
3.34: -3.8
3.54: -3.4
3.84: -2.7
4.14: -2.0
4.64: -1.3
5.14: -0.9
6.14: -0.4
7.14: -0.2
9.14: -0.1

CO[C@@H](F)Cl and C1CO1, C···O

2.74: -1.1
2.94: -3.8
3.14: -4.4
3.34: -4.1
3.54: -3.5
3.84: -2.6
4.14: -1.9
4.64: -1.1
5.14: -0.6
6.14: -0.2
7.14: -0.1
9.14: 0.0

CC(=O)[C@@H]1CS1 and NC=O, O···H

1.61: -4.6
1.81: -8.8
2.01: -9.8
2.21: -9.3
2.41: -8.2
2.71: -6.5
3.01: -5.0
3.51: -3.3
4.01: -2.2
5.01: -1.1
6.01: -0.6
8.01: -0.3

N/C=C/[N+](=O)[O-] and CC=O, H···O

1.59: -3.7
1.79: -7.2
1.99: -7.9
2.19: -7.5
2.39: -6.7
2.69: -5.4
2.99: -4.2
3.49: -2.8
3.99: -1.9
4.99: -1.0
5.99: -0.6
7.99: -0.3